Isomers of C5H7N3O2 (calculated, isolated molecules, 298.15 K, ±0.8 kJ/mol):

isomer: enthalpy above the lowest of these (kJ/mol)
NCc1cnoc1/C=N/O: 0.0
NCc1cnoc1/C=N\O: 10.4